Electron affinities of radicals, computed (gas phase, 298.15 K, ±0.5 kcal/mol)

radical: anion, electron affinity (kcal/mol)
- NC(=O)[CH]NS(=O)(=O)Cc1ccccc1: NC(=O)[CH-]NS(=O)(=O)Cc1ccccc1, 40.9
- NC(=O)CNS(=O)(=O)[CH]O: NC(=O)CNS(=O)(=O)[CH-]O, 45.6
- NC(=O)[CH]NS(=O)(=O)CF: NC(=O)[CH-]NS(=O)(=O)CF, 49.0
- NC(=O)[CH]NS(=O)(=O)CCc1ccccc1: NC(=O)[CH-]NS(=O)(=O)CCc1ccccc1, 51.5
- NC(=O)[CH]NS(=O)(=O)CS: NC(=O)[CH-]NS(=O)(=O)CS, 54.0
- NC(=O)CNS(=O)(=O)[CH]CO: NC(=O)CNS(=O)(=O)[CH-]CO, 56.3
- NC(=O)CNS(=O)(=O)[CH]F: NC(=O)CNS(=O)(=O)[CH-]F, 57.2
- NC(=O)CNS(=O)(=O)[CH]Cc1ccccc1: NC(=O)CNS(=O)(=O)[CH-]Cc1ccccc1, 58.3
- NC(=O)CS(=O)(=O)N[CH]C(=O)O: NC(=O)CS(=O)(=O)N[CH-]C(=O)O, 60.0
- NC(=O)[CH]NS(=O)(=O)CO: NC(=O)[CH-]NS(=O)(=O)CO, 60.7
- NC(=O)CNS(=O)(=O)[CH]S: NC(=O)CNS(=O)(=O)[CH-]S, 61.0
- NC(=O)CNS(=O)(=O)[CH]c1ccccc1: NC(=O)CNS(=O)(=O)[CH-]c1ccccc1, 61.6
- NC(=O)[CH]NS(=O)(=O)CCO: NC(=O)[CH-]NS(=O)(=O)CCO, 61.9
- NC(=O)[CH]S(=O)(=O)NCBr: NC(=O)[CH-]S(=O)(=O)NCBr, 74.8
- NC(=O)CNS(=O)(=O)C[S]: NC(=O)CNS(=O)(=O)C[S-], 75.9
- NC(=O)[CH]S(=O)(=O)NCC(=O)O: NC(=O)[CH-]S(=O)(=O)NCC(=O)O, 79.2
- NC(=O)C[N]S(=O)(=O)CCc1ccccc1: NC(=O)C[N-]S(=O)(=O)CCc1ccccc1, 79.4
- NC(=O)C[N]S(=O)(=O)Cc1ccccc1: NC(=O)C[N-]S(=O)(=O)Cc1ccccc1, 81.6
- [NH]C(=O)CNS(=O)(=O)CF: [NH-]C(=O)CNS(=O)(=O)CF, 85.6
- NC(=O)C[N]S(=O)(=O)CS: NC(=O)C[N-]S(=O)(=O)CS, 85.6
- [NH]C(=O)CNS(=O)(=O)Cc1ccccc1: [NH-]C(=O)CNS(=O)(=O)Cc1ccccc1, 85.8
- NC(=O)C[N]S(=O)(=O)CO: NC(=O)C[N-]S(=O)(=O)CO, 86.0
- NC(=O)C[N]S(=O)(=O)CF: NC(=O)C[N-]S(=O)(=O)CF, 86.6
- [NH]C(=O)CNS(=O)(=O)CCc1ccccc1: [NH-]C(=O)CNS(=O)(=O)CCc1ccccc1, 86.8
- NC(=O)C[N]S(=O)(=O)CCO: NC(=O)C[N-]S(=O)(=O)CCO, 88.7
- [NH]C(=O)CNS(=O)(=O)CCO: [NH-]C(=O)CNS(=O)(=O)CCO, 89.1
- [NH]C(=O)CNS(=O)(=O)CS: [NH-]C(=O)CNS(=O)(=O)CS, 89.2
- NC(=O)CNS(=O)(=O)C[O]: NC(=O)CNS(=O)(=O)C[O-], 91.9
- [NH]C(=O)CS(=O)(=O)NCBr: [NH-]C(=O)CS(=O)(=O)NCBr, 93.6
- [NH]C(=O)CNS(=O)(=O)CO: [NH-]C(=O)CNS(=O)(=O)CO, 94.2
- NC(=O)CS(=O)(=O)[N]CC(=O)O: NC(=O)CS(=O)(=O)[N-]CC(=O)O, 96.0
- [NH]C(=O)CS(=O)(=O)NCC(=O)O: [NH-]C(=O)CS(=O)(=O)NCC(=O)O, 97.9